## Geometry of FC(F)(F)[C@@H]1CO[C@H](C(F)(F)F)C1, C6H6F6O (calculated, gas phase, Å, at the energy minimum)

19
FC(F)(F)[C@@H]1CO[C@H](C(F)(F)F)C1 C6H6F6O
F 0.9770 1.2410 2.0647
C 0.2190 0.1651 2.3044
F 0.9211 -0.6414 3.1104
F -0.8526 0.5808 2.9897
C -0.1799 -0.5480 1.0424
C 1.0012 -1.0382 0.2139
O 0.4379 -1.2575 -1.0742
C -0.5449 -0.2693 -1.3093
C 0.0012 0.7748 -2.2664
F -0.9195 1.7216 -2.4909
F 0.3293 0.2420 -3.4395
F 1.0896 1.3770 -1.7760
C -0.9278 0.3434 0.0483
H -0.7948 -1.3963 1.3404
H 1.4163 -1.9810 0.5556
H 1.7892 -0.2830 0.1708
H -1.3874 -0.7415 -1.8132
H -2.0009 0.3402 0.2082
H -0.5739 1.3701 0.1207

Rotational constants (GHz): 1.713, 0.440, 0.416